Bond dissociation enthalpies (computed, isolated molecules, 298.15 K, from a machine-learned potential, ±0.5 kcal/mol)

NCCCCO

bond: radicals formed, bond dissociation enthalpy (kcal/mol)
- C-C: [CH2]N + [CH2]CCO, 85.1
- C-N: amino radical ([NH2]) + [CH2]CCCO, 88.7
- C-C: [CH2]CCN + [CH2]O, 89.4
- C-C: [CH2]CN + [CH2]CO, 92.6
- C-H: NCCC[CH]O + hydrogen atom ([H]), 93.1
- C-H: N[CH]CCCO + hydrogen atom ([H]), 93.5
- C-O: [CH2]CCCN + hydroxyl radical ([OH]), 97.4
- C-H: NC[CH]CCO + hydrogen atom ([H]), 98.2
- C-H: NCC[CH]CO + hydrogen atom ([H]), 99.7
- N-H: [NH]CCCCO + hydrogen atom ([H]), 100.9
- O-H: NCCCC[O] + hydrogen atom ([H]), 107.6

CSCC(=O)CC=O

- C-S: C[S] + [CH2]C(=O)CC=O, 67.8
- C-S: methyl radical ([CH3]) + O=CCC(=O)C[S], 74.9
- C-C: [CH2]C(=O)CSC + formyl radical ([CH]=O), 76.3
- C-C: CSC[C]=O + [CH2]C=O, 76.4
- C-C: [CH2]SC + O=[C]CC=O, 77.6
- C-H: CS[CH]C(=O)CC=O + hydrogen atom ([H]), 84.8
- C-H: CSCC(=O)C[C]=O + hydrogen atom ([H]), 89.3
- C-H: CSCC(=O)[CH]C=O + hydrogen atom ([H]), 89.7
- C-H: [CH2]SCC(=O)CC=O + hydrogen atom ([H]), 94.5

PCc1ccccc1

- C-P: [PH2] + benzyl radical ([CH2]c1ccccc1), 59.3
- P-H: [PH]Cc1ccccc1 + hydrogen atom ([H]), 81.5
- C-H: P[CH]c1ccccc1 + hydrogen atom ([H]), 87.0
- C-C: [CH2]P + phenyl radical ([c]1ccccc1), 99.1
- C-H: PCc1c[c]ccc1 + hydrogen atom ([H]), 112.5
- C-H: PCc1[c]cccc1 + hydrogen atom ([H]), 112.6
- C-H: PCc1cc[c]cc1 + hydrogen atom ([H]), 113.0

Cc1ccc(S)cc1

- S-H: Cc1ccc([S])cc1 + hydrogen atom ([H]), 79.4
- C-S: Cc1cc[c]cc1 + sulfanyl radical ([SH]), 87.8
- C-H: [CH2]c1ccc(S)cc1 + hydrogen atom ([H]), 88.7
- C-C: methyl radical ([CH3]) + Sc1cc[c]cc1, 103.7
- C-H: Cc1[c]cc(S)cc1 + hydrogen atom ([H]), 112.4
- C-H: Cc1c[c]c(S)cc1 + hydrogen atom ([H]), 112.6

O=C(O)C1=NNCC1

- C-H: O=C(O)C1=NNC[CH]1 + hydrogen atom ([H]), 82.8
- N-H: O=C(O)C1=N[N]CC1 + hydrogen atom ([H]), 87.6
- C-H: O=C(O)C1=NN[CH]C1 + hydrogen atom ([H]), 88.7
- C-C: O=[C]O + [C]1=NNCC1, 106.4
- C-O: O=[C]C1=NNCC1 + hydroxyl radical ([OH]), 109.2
- O-H: [O]C(=O)C1=NNCC1 + hydrogen atom ([H]), 111.2

CCC(N)CCO

- C-C: ethyl radical ([CH2]C) + N[CH]CCO, 83.8
- C-C: CC[CH]N + [CH2]CO, 86.0
- C-N: CC[CH]CCO + amino radical ([NH2]), 88.8
- C-C: [CH2]C(N)CC + [CH2]O, 89.6
- C-C: methyl radical ([CH3]) + [CH2]C(N)CCO, 89.9
- C-H: CC[C](N)CCO + hydrogen atom ([H]), 92.2
- C-H: CCC(N)C[CH]O + hydrogen atom ([H]), 93.2
- C-O: [CH2]CC(N)CC + hydroxyl radical ([OH]), 96.8
- C-H: C[CH]C(N)CCO + hydrogen atom ([H]), 99.1
- C-H: CCC(N)[CH]CO + hydrogen atom ([H]), 100.9
- C-H: [CH2]CC(N)CCO + hydrogen atom ([H]), 101.2
- N-H: CCC([NH])CCO + hydrogen atom ([H]), 101.4
- O-H: CCC(N)CC[O] + hydrogen atom ([H]), 107.4

CCOC(=S)CC(N)=O

- C-O: ethyl radical ([CH2]C) + NC(=O)CC([O])=S, 64.8
- C-C: [CH2]C(=S)OCC + N[C]=O, 76.4
- C-C: CCO[C]=S + [CH2]C(N)=O, 85.7
- C-H: CCOC(=S)[CH]C(N)=O + hydrogen atom ([H]), 88.3
- C-C: methyl radical ([CH3]) + [CH2]OC(=S)CC(N)=O, 90.9
- C-O: CC[O] + NC(=O)C[C]=S, 95.9
- C-H: C[CH]OC(=S)CC(N)=O + hydrogen atom ([H]), 97.8
- C-N: CCOC(=S)C[C]=O + amino radical ([NH2]), 99.6
- C-H: [CH2]COC(=S)CC(N)=O + hydrogen atom ([H]), 102.9
- N-H: CCOC(=S)CC([NH])=O + hydrogen atom ([H]), 113.9